Calculated bond dissociation enthalpies (isolated molecules, 298.15 K, from a machine-learned potential, ±0.5 kcal/mol):

**C#CCOCC1CC1**

bond	radicals formed	bond dissociation enthalpy (kcal/mol)
C-C	[C]#C + [CH2]OCC1CC1	119.5
C-O	C#C[CH2] + [O]CC1CC1	71.8
C-O	C#CC[O] + [CH2]C1CC1	84.5
C-C	C#CCO[CH2] + [CH]1CC1	96.7
C-H	[C]#CCOCC1CC1 + [H]	132.7
C-H	C#C[CH]OCC1CC1 + [H]	85.5
C-H	C#CCO[CH]C1CC1 + [H]	94.9
C-H	C#CCOC[C]1CC1 + [H]	107.6
C-H	C#CCOCC1[CH]C1 + [H]	109.2

**CSc1ccc(O)nc1**

bond	radicals formed	bond dissociation enthalpy (kcal/mol)
C-S	[CH3] + Oc1ccc([S])cn1	65.3
C-S	C[S] + Oc1cc[c]cn1	87.3
C-O	CSc1cc[c]nc1 + [OH]	115.0
C-H	[CH2]Sc1ccc(O)nc1 + [H]	94.0
C-H	CSc1[c]cc(O)nc1 + [H]	112.8
C-H	CSc1c[c]c(O)nc1 + [H]	114.5
O-H	CSc1ccc([O])nc1 + [H]	91.8
C-H	CSc1[c]nc(O)cc1 + [H]	108.1

**C=CC1OC1C(F)F**

bond	radicals formed	bond dissociation enthalpy (kcal/mol)
C-C	[CH]=C + FC(F)C1[CH]O1	107.0
C-C	C=CC1[CH]O1 + F[CH]F	97.1
C-F	C=CC1OC1[CH]F + [F]	116.8
C-H	[CH]=CC1OC1C(F)F + [H]	112.9
C-H	C=[C]C1OC1C(F)F + [H]	109.2
C-H	C=C[C]1OC1C(F)F + [H]	93.4
C-H	C=CC1O[C]1C(F)F + [H]	103.7
C-H	C=CC1OC1[C](F)F + [H]	100.2

**CSCCCNC(C)=O**

bond	radicals formed	bond dissociation enthalpy (kcal/mol)
C-S	[CH3] + CC(=O)NCCC[S]	73.9
C-S	C[S] + [CH2]CCNC(C)=O	73.8
C-C	[CH2]SC + [CH2]CNC(C)=O	83.4
C-C	[CH2]CSC + [CH2]NC(C)=O	83.4
C-N	[CH2]CCSC + CC([NH])=O	96.8
C-N	CSCCC[NH] + C[C]=O	96.6
C-C	CSCCCN[C]=O + [CH3]	88.3
C-H	[CH2]SCCCNC(C)=O + [H]	93.5
C-H	CS[CH]CCNC(C)=O + [H]	92.2
C-H	CSC[CH]CNC(C)=O + [H]	98.5
C-H	CSCC[CH]NC(C)=O + [H]	92.6
N-H	CSCCC[N]C(C)=O + [H]	108.1
C-H	[CH2]C(=O)NCCCSC + [H]	98.3

**CC(CN)OC(F)(F)F**

bond	radicals formed	bond dissociation enthalpy (kcal/mol)
C-C	[CH3] + NC[CH]OC(F)(F)F	91.3
C-C	C[CH]OC(F)(F)F + [CH2]N	83.3
C-N	[CH2]C(C)OC(F)(F)F + [NH2]	88.0
C-O	C[CH]CN + [O]C(F)(F)F	101.6
C-O	CC([O])CN + F[C](F)F	105.5
C-F	CC(CN)O[C](F)F + [F]	128.0
C-H	[CH2]C(CN)OC(F)(F)F + [H]	103.3
C-H	C[C](CN)OC(F)(F)F + [H]	99.7
C-H	CC([CH]N)OC(F)(F)F + [H]	92.1
N-H	CC(C[NH])OC(F)(F)F + [H]	101.5

**C[Si](C)(C)C1CCC1**

bond	radicals formed	bond dissociation enthalpy (kcal/mol)
C-Si	[CH3] + C[Si](C)C1CCC1	92.6
C-Si	C[Si](C)C + [CH]1CCC1	88.9
C-H	[CH2][Si](C)(C)C1CCC1 + [H]	101.2
C-H	C[Si](C)(C)[C]1CCC1 + [H]	95.2
C-H	C[Si](C)(C)C1[CH]CC1 + [H]	97.7
C-H	C[Si](C)(C)C1C[CH]C1 + [H]	99.2